Calculated geometry (gas phase, Å, at the energy minimum):

16
C7H5F3S
F -1.5344 -0.6522 -2.2776
H 0.4382 -1.3108 2.8005
F -0.3972 -2.3683 -1.6649
C 0.3777 0.7174 2.0871
H 0.2843 2.6126 1.0927
C 0.2175 1.5387 0.9822
C 0.0724 -1.2070 0.6932
C -0.1005 -0.3892 -0.4216
H 0.0174 -2.2774 0.5701
C 0.3080 -0.6630 1.9467
S -0.2493 2.2061 -1.5556
C -0.3645 -1.0383 -1.7504
H -0.1903 1.4009 -2.6161
H 0.5645 1.1593 3.0553
F 0.5823 -0.7331 -2.6557
C -0.0263 1.0044 -0.2859

Structure: FC(F)(F)c1ccccc1S

17
C5H6F3NO2
H 0.8197 0.3080 1.2764
H 0.9669 -2.0941 1.0949
C 0.3731 -1.5988 0.3345
F 2.8800 -0.1945 -0.2235
N -1.1217 1.7323 0.3801
H 0.5518 -2.0668 -0.6326
H -2.1301 1.8065 0.4394
F 1.5136 -0.1043 -1.8865
C -1.6981 -0.6258 0.4543
C 1.7128 0.3166 -0.6302
C 0.5920 -0.0858 0.2865
C -0.7767 0.4292 -0.1371
O -2.8608 -0.5000 0.6940
H -0.7847 2.4670 -0.2253
H -0.8753 0.3308 -1.2271
F 1.8475 1.6458 -0.6784
O -1.0101 -1.7660 0.6807

Structure: N[C@@H]1C(=O)OC[C@H]1C(F)(F)F